## Calculated conformers of C#C[C@@H]1CCC=C1C(F)(F)F (gas phase, atoms numbered as in the SMILES, hydrogens last, machine-learned potential, ±0.1 kcal/mol)

| conformer | shape | energy above the lowest (kcal/mol) |
| --- | --- | --- |
| 1 | C6-C7-C8-F9 6° | 0.00 |
| 2 | C6-C7-C8-F9 127° | 0.20 |